Calculated bonds broken and formed (gas phase, 298.15 K, bond dissociation enthalpies in kcal/mol, machine-learned potential, ±0.4 kcal/mol)

CC=C=CCCl + F (hydrogen fluoride) -> CC=C=CC(F)Cl + [H][H] (hydrogen); broken C-H in CC=C=CCCl 86.7, F-H in F (hydrogen fluoride) 136.3; formed C-F in CC=C=CC(F)Cl 100.2, H-H in [H][H] (hydrogen) 104.1; ΔH 223.0 - 204.3 = 18.7 kcal/mol